## Bond strengths (computed, gas phase, 298.15 K, some bonds left out, ±0.6 kcal/mol)

### CSCC(N)c1ccc(Cl)cc1

bond: radicals formed, bond dissociation enthalpy (kcal/mol)
C-S: [CH3] + NC(C[S])c1ccc(Cl)cc1, 73.6
C-S: C[S] + [CH2]C(N)c1ccc(Cl)cc1, 75.0
C-C: [CH2]SC + N[CH]c1ccc(Cl)cc1, 64.9
C-N: CSC[CH]c1ccc(Cl)cc1 + [NH2], 74.9
C-C: CSC[CH]N + Clc1cc[c]cc1, 95.5
C-Cl: CSCC(N)c1cc[c]cc1 + [Cl], 97.2
C-H: [CH2]SCC(N)c1ccc(Cl)cc1 + [H], 93.6
C-H: CS[CH]C(N)c1ccc(Cl)cc1 + [H], 95.2
C-H: CSC[C](N)c1ccc(Cl)cc1 + [H], 80.5
N-H: CSCC([NH])c1ccc(Cl)cc1 + [H], 101.6
C-H: CSCC(N)c1[c]cc(Cl)cc1 + [H], 113.8
C-H: CSCC(N)c1c[c]c(Cl)cc1 + [H], 114.2

### CC(C)c1ccc2c(O)c[nH]c2c1

C-C: [CH3] + C[CH]c1ccc2c(O)c[nH]c2c1, 75.7
C-C: C[CH]C + Oc1c[nH]c2c[c]ccc12, 100.8
C-O: CC(C)c1ccc2[c]c[nH]c2c1 + [OH], 112.7
C-H: [CH2]C(C)c1ccc2c(O)c[nH]c2c1 + [H], 101.5
C-H: C[C](C)c1ccc2c(O)c[nH]c2c1 + [H], 86.3
C-H: CC(C)c1c[c]c2c(O)c[nH]c2c1 + [H], 112.3
O-H: CC(C)c1ccc2c([O])c[nH]c2c1 + [H], 74.6
C-H: CC(C)c1ccc2c(O)[c][nH]c2c1 + [H], 111.9
N-H: CC(C)c1ccc2c(c1)[N]C=C2O + [H], 83.2
C-H: CC(C)c1[c]c2[nH]cc(O)c2cc1 + [H], 113.2

### CC(=O)OCC(N)(O)[SiH3]

C-C: [CH3] + NC(O)([SiH3])CO[C]=O, 94.8
C-O: C[C]=O + NC(O)([SiH3])C[O], 99.9
C-O: CC([O])=O + [CH2]C(N)(O)[SiH3], 88.2
C-C: [CH2]OC(C)=O + N[C](O)[SiH3], 79.6
C-N: CC(=O)OC[C](O)[SiH3] + [NH2], 77.7
C-O: CC(=O)OC[C](N)[SiH3] + [OH], 83.6
C-Si: CC(=O)OC[C](N)O + [SiH3], 72.1
C-H: [CH2]C(=O)OCC(N)(O)[SiH3] + [H], 98.6
C-H: CC(=O)O[CH]C(N)(O)[SiH3] + [H], 100.2
N-H: CC(=O)OCC([NH])(O)[SiH3] + [H], 97.0
Si-H: CC(=O)OCC(N)(O)[SiH2] + [H], 92.4

### Clc1cc2cccc(C3CC3)c2[nH]1

C-Cl: [Cl] + [c]1cc2cccc(C3CC3)c2[nH]1, 101.6
C-C: Clc1cc2ccc[c]c2[nH]1 + [CH]1CC1, 114.3
C-H: Clc1[c]c2cccc(C3CC3)c2[nH]1 + [H], 121.0
C-H: Clc1cc2[c]ccc(C3CC3)c2[nH]1 + [H], 113.4
C-H: Clc1cc2c[c]cc(C3CC3)c2[nH]1 + [H], 112.9
C-H: Clc1cc2cc[c]c(C3CC3)c2[nH]1 + [H], 113.4
C-H: Clc1cc2cccc([C]3CC3)c2[nH]1 + [H], 96.3
C-H: Clc1cc2cccc(C3[CH]C3)c2[nH]1 + [H], 109.0
N-H: ClC1=Cc2cccc(C3CC3)c2[N]1 + [H], 88.5

### CS(=O)CC1CC1

C-S: [CH3] + O=[S]CC1CC1, 54.6
C-S: C[S]=O + [CH2]C1CC1, 51.6
C-C: [CH2]S(C)=O + [CH]1CC1, 98.9
C-H: [CH2]S(=O)CC1CC1 + [H], 101.2
C-H: CS(=O)[CH]C1CC1 + [H], 96.2
C-H: CS(=O)C[C]1CC1 + [H], 105.6
C-H: CS(=O)CC1[CH]C1 + [H], 108.9

### CS(=O)(=O)c1cc2cccc(CN)c2[nH]1

C-S: [CH3] + NCc1cccc2cc([S](=O)=O)[nH]c12, 72.1
C-S: C[S](=O)=O + NCc1cccc2c[c][nH]c12, 88.9
C-C: CS(=O)(=O)c1cc2ccc[c]c2[nH]1 + [CH2]N, 100.5
C-N: [CH2]c1cccc2cc(S(C)(=O)=O)[nH]c12 + [NH2], 75.5
C-H: [CH2]S(=O)(=O)c1cc2cccc(CN)c2[nH]1 + [H], 103.6
C-H: CS(=O)(=O)c1[c]c2cccc(CN)c2[nH]1 + [H], 121.0
C-H: CS(=O)(=O)c1cc2[c]ccc(CN)c2[nH]1 + [H], 113.6
C-H: CS(=O)(=O)c1cc2c[c]cc(CN)c2[nH]1 + [H], 113.2
C-H: CS(=O)(=O)c1cc2cc[c]c(CN)c2[nH]1 + [H], 113.0
C-H: CS(=O)(=O)c1cc2cccc([CH]N)c2[nH]1 + [H], 83.5
N-H: CS(=O)(=O)c1cc2cccc(C[NH])c2[nH]1 + [H], 101.2
N-H: CS(=O)(=O)C1=Cc2cccc(CN)c2[N]1 + [H], 96.2